**Computed bond strengths (isolated molecules, 298.15 K, some bonds left out, from a machine-learned potential, ±2 kJ/mol)**

**COc1ccc2cccc(CO)c2c1**

bond: radicals formed | bond dissociation enthalpy (kJ/mol)
C-O: methyl radical, [CH3] + [O]c1ccc2cccc(CO)c2c1 | 268.8
C-O: [CH2]c1cccc2ccc(OC)cc12 + hydroxyl radical, [OH] | 339.3
C-H: COc1ccc2cccc([CH]O)c2c1 + hydrogen atom, [H] | 351.0
C-H: [CH2]Oc1ccc2cccc(CO)c2c1 + hydrogen atom, [H] | 410.1
C-C: COc1ccc2ccc[c]c2c1 + [CH2]O | 418.3
C-O: methoxy radical, C[O] + OCc1cccc2cc[c]cc12 | 431.5
O-H: COc1ccc2cccc(C[O])c2c1 + hydrogen atom, [H] | 443.4
C-H: COc1ccc2cc[c]c(CO)c2c1 + hydrogen atom, [H] | 471.0
C-H: COc1ccc2[c]ccc(CO)c2c1 + hydrogen atom, [H] | 472.9
C-H: COc1ccc2c[c]cc(CO)c2c1 + hydrogen atom, [H] | 473.0
C-H: COc1c[c]c2cccc(CO)c2c1 + hydrogen atom, [H] | 473.0
C-H: COc1[c]c2c(CO)cccc2cc1 + hydrogen atom, [H] | 473.9
C-H: COc1[c]cc2cccc(CO)c2c1 + hydrogen atom, [H] | 479.7

**O=CC1CC(=O)OC1=O**

C-C: formyl radical, [CH]=O + O=C1[CH]CC(=O)O1 | 316.3
C-H: O=C[C]1CC(=O)OC1=O + hydrogen atom, [H] | 370.7
C-H: O=[C]C1CC(=O)OC1=O + hydrogen atom, [H] | 387.9
C-H: O=CC1[CH]C(=O)OC1=O + hydrogen atom, [H] | 403.9

**CP(C)NC(C#N)C(=O)O**

C-N: CP(C)[NH] + N#C[CH]C(=O)O | 260.9
C-C: CP(C)N[CH]C#N + O=[C]O | 295.6
C-P: methyl radical, [CH3] + C[P]NC(C#N)C(=O)O | 302.9
C-H: CP(C)N[C](C#N)C(=O)O + hydrogen atom, [H] | 305.5
N-P: C[P]C + N#CC([NH])C(=O)O | 338.7
N-H: CP(C)[N]C(C#N)C(=O)O + hydrogen atom, [H] | 373.3
C-C: CP(C)N[CH]C(=O)O + [C]#N | 390.8
C-H: [CH2]P(C)NC(C#N)C(=O)O + hydrogen atom, [H] | 416.0
C-O: CP(C)NC([C]=O)C#N + hydroxyl radical, [OH] | 457.3

**CN(C)c1c[nH]nn1**

C-N: methyl radical, [CH3] + C[N]c1c[nH]nn1 | 296.2
N-H: CN(C)C1=C[N]N=N1 + hydrogen atom, [H] | 362.9
C-H: [CH2]N(C)c1c[nH]nn1 + hydrogen atom, [H] | 383.7
C-N: C[N]C + [c]1c[nH]nn1 | 430.9
C-H: CN(C)c1[c][nH]nn1 + hydrogen atom, [H] | 459.7

**Nc1ccc(CS(=O)(=O)O)cc1**

C-S: [CH2]c1ccc(N)cc1 + O=[S](=O)O | 282.2
C-H: Nc1ccc([CH]S(=O)(=O)O)cc1 + hydrogen atom, [H] | 375.4
O-S: Nc1ccc(C[S](=O)=O)cc1 + hydroxyl radical, [OH] | 375.8
N-H: [NH]c1ccc(CS(=O)(=O)O)cc1 + hydrogen atom, [H] | 385.2
C-N: amino radical, [NH2] + O=S(=O)(O)Cc1cc[c]cc1 | 440.1
C-C: Nc1cc[c]cc1 + [CH2]S(=O)(=O)O | 453.6
O-H: Nc1ccc(CS([O])(=O)=O)cc1 + hydrogen atom, [H] | 455.2
C-H: Nc1c[c]c(CS(=O)(=O)O)cc1 + hydrogen atom, [H] | 473.1
C-H: Nc1[c]cc(CS(=O)(=O)O)cc1 + hydrogen atom, [H] | 475.3

**CC(=O)c1c[nH]c2cc(N(C)C)ccc12**

C-N: C[N]c1ccc2c(C(C)=O)c[nH]c2c1 + methyl radical, [CH3] | 283.3
C-C: methyl radical, [CH3] + CN(C)c1ccc2c([C]=O)c[nH]c2c1 | 351.8
N-H: CC(=O)C1=C[N]c2cc(N(C)C)ccc21 + hydrogen atom, [H] | 362.4
C-H: [CH2]N(C)c1ccc2c(C(C)=O)c[nH]c2c1 + hydrogen atom, [H] | 375.2
C-N: CC(=O)c1c[nH]c2c[c]ccc12 + C[N]C | 392.8
C-H: [CH2]C(=O)c1c[nH]c2cc(N(C)C)ccc12 + hydrogen atom, [H] | 406.8
C-C: acetyl radical, C[C]=O + CN(C)c1ccc2[c]c[nH]c2c1 | 451.2
C-H: CC(=O)c1c[nH]c2cc(N(C)C)[c]cc12 + hydrogen atom, [H] | 464.6
C-H: CC(=O)c1c[nH]c2[c]c(N(C)C)ccc12 + hydrogen atom, [H] | 471.4
C-H: CC(=O)c1c[nH]c2cc(N(C)C)c[c]c12 + hydrogen atom, [H] | 472.7
C-H: CC(=O)c1[c][nH]c2cc(N(C)C)ccc12 + hydrogen atom, [H] | 496.8